Bond dissociation enthalpy by substituent, calculated (isolated molecules, 298.15 K, ±1.8 kJ/mol)

| substituent | molecule | product | bond dissociation enthalpy (kJ/mol) |
| --- | --- | --- | --- |
| cyclopropyl | OCCCCCC1CC1 | [CH2]CO + [CH2]CCC1CC1 | 372 |
| mercapto | OCCCCCS | [CH2]CO + [CH2]CCS | 372 |
| H | CCCCCO | [CH2]CC + [CH2]CO | 372 |
| ethyl | CCCCCCCO | [CH2]CCCC + [CH2]CO | 372 |
| isopropyl | CC(C)CCCCCO | [CH2]CCC(C)C + [CH2]CO | 372 |
| methyl | CCCCCCO | [CH2]CCC + [CH2]CO | 372 |
| hydroxymethyl | OCCCCCCO | [CH2]CO + [CH2]CCCO | 373 |
| benzyl | OCCCCCCc1ccccc1 | [CH2]CO + [CH2]CCCc1ccccc1 | 373 |
| phenyl | OCCCCCc1ccccc1 | [CH2]CO + [CH2]CCc1ccccc1 | 373 |
| methylthio | CSCCCCCO | [CH2]CCSC + [CH2]CO | 373 |
| fluoro | OCCCCCF | [CH2]CO + [CH2]CCF | 373 |
| vinyl | C=CCCCCCO | [CH2]CCC=C + [CH2]CO | 373 |
| tert-butyl | CC(C)(C)CCCCCO | [CH2]CCC(C)(C)C + [CH2]CO | 373 |
| formyl | O=CCCCCCO | [CH2]CCC=O + [CH2]CO | 374 |
| ethynyl | C#CCCCCCO | C#CCC[CH2] + [CH2]CO | 374 |
| methoxy | COCCCCCO | [CH2]CCOC + [CH2]CO | 374 |
| carboxy | O=C(O)CCCCCO | [CH2]CCC(=O)O + [CH2]CO | 375 |
| bromo | OCCCCCBr | [CH2]CO + [CH2]CCBr | 375 |
| chloro | OCCCCCCl | [CH2]CO + [CH2]CCCl | 375 |
| trifluoromethyl | OCCCCCC(F)(F)F | [CH2]CO + [CH2]CCC(F)(F)F | 375 |
| azido | [N-]=[N+]=NCCCCCO | [CH2]CCN=[N+]=[N-] + [CH2]CO | 376 |
| hydroxy | OCCCCCO | [CH2]CO + [CH2]CCO | 376 |
| cyano | N#CCCCCCO | [CH2]CCC#N + [CH2]CO | 376 |
| nitro | O=[N+]([O-])CCCCCO | [CH2]CC[N+](=O)[O-] + [CH2]CO | 377 |
| dimethylamino | CN(C)CCCCCO | [CH2]CCN(C)C + [CH2]CO | 377 |
| carbamoyl | NC(=O)CCCCCO | [CH2]CCC(N)=O + [CH2]CO | 377 |
| methylsulfonyl | CS(=O)(=O)CCCCCO | [CH2]CCS(C)(=O)=O + [CH2]CO | 377 |
| amino | NCCCCCO | [CH2]CCN + [CH2]CO | 379 |
| acetyl | CC(=O)CCCCCO | [CH2]CCC(C)=O + [CH2]CO | 380 |
| acetamido | CC(=O)NCCCCCO | [CH2]CCNC(C)=O + [CH2]CO | 382 |
| acetoxy | CC(=O)OCCCCCO | [CH2]CCOC(C)=O + [CH2]CO | 383 |
| aminomethyl | NCCCCCCO | [CH2]CCCN + [CH2]CO | 383 |
| methoxycarbonyl | COC(=O)CCCCCO | [CH2]CCC(=O)OC + [CH2]CO | 383 |

| substituent | molecule | product | bond dissociation enthalpy (kJ/mol) |
| --- | --- | --- | --- |
| methylsulfonyl | CS(=O)(=O)CC(O)COO | CS(=O)(=O)C[CH]COO + [OH] | 391 |
| aminomethyl | NCCC(O)COO | NCC[CH]COO + [OH] | 393 |
| methoxycarbonyl | COC(=O)CC(O)COO | COC(=O)C[CH]COO + [OH] | 395 |
| acetyl | CC(=O)CC(O)COO | CC(=O)C[CH]COO + [OH] | 396 |
| cyclopropyl | OOCC(O)CC1CC1 | OOC[CH]CC1CC1 + [OH] | 405 |
| H | CC(O)COO | C[CH]COO + [OH] | 407 |
| vinyl | C=CCC(O)COO | C=CC[CH]COO + [OH] | 408 |
| benzyl | OOCC(O)CCc1ccccc1 | OOC[CH]CCc1ccccc1 + [OH] | 412 |

| substituent | molecule | product | bond dissociation enthalpy (kJ/mol) |
| --- | --- | --- | --- |
| 2-thienyl | ClCCC(Cl)c1cccs1 | Cl[CH]CC(Cl)c1cccs1 + [H] | 410 |
| hydroxymethyl | OCC(Cl)CCCl | OCC(Cl)C[CH]Cl + [H] | 410 |
| methoxymethyl | COCC(Cl)CCCl | COCC(Cl)C[CH]Cl + [H] | 410 |
| hydroxy | OC(Cl)CCCl | OC(Cl)C[CH]Cl + [H] | 411 |
| cyclopropyl | ClCCC(Cl)C1CC1 | Cl[CH]CC(Cl)C1CC1 + [H] | 411 |
| trimethylsilyl | C[Si](C)(C)C(Cl)CCCl | C[Si](C)(C)C(Cl)C[CH]Cl + [H] | 411 |
| H | ClCCCCl | Cl[CH]CCCl + [H] | 411 |